Calculated bonds broken and formed (isolated molecules, 298.15 K, bond dissociation enthalpies in kcal/mol, machine-learned potential, ±0.5 kcal/mol)

C#Cc1ccc(C=O)nn1 + O -> C#CO + O=Cc1cccnn1; broken C-C in C#Cc1ccc(C=O)nn1 134.4, O-H in O 118.6; formed C-O in C#CO 122.4, C-H in O=Cc1cccnn1 109.4; ΔH 253.0 - 231.8 = 21.2 kcal/mol

C#Cc1ccc(CC)nn1 + OO -> C#Cc1ccc(O)nn1 + CCO; broken C-C in C#Cc1ccc(CC)nn1 101.4, O-O in OO 50.1; formed C-O in C#Cc1ccc(O)nn1 116.3, C-O in CCO 93.9; ΔH 151.5 - 210.2 = -58.7 kcal/mol

C=Cc1ccc(Br)nn1 + OO -> C=C(O)c1ccc(Br)nn1 + O; broken C-H in C=Cc1ccc(Br)nn1 106.4, O-O in OO 50.1; formed C-O in C=C(O)c1ccc(Br)nn1 109.5, H-O in O 118.6; ΔH 156.5 - 228.1 = -71.6 kcal/mol